Calculated conformers (isolated molecules, atoms numbered as in the SMILES, hydrogens last, ±0.004 eV)

FC(F)(F)[C@H]1CCC[C@H](Br)N1

| conformer | shape | ΔE (eV) |
| --- | --- | --- |
| 1 | F1-C2-C5-C6 -56°; C2 on C5 equatorial; Br10 on C9 axial | 0.000 |
| 2 | F1-C2-C5-C6 -179° | 0.281 |
| 3 | F1-C2-C5-C6 -67°; C2 on C5 equatorial; Br10 on C9 axial | 0.294 |

FC(F)(F)[C@H]1CCC[C@@H](Br)N1

| conformer | shape | ΔE (eV) |
| --- | --- | --- |
| 1 | F1-C2-C5-C6 173°; C2 on C5 equatorial; Br10 on C9 equatorial | 0.000 |
| 2 | F1-C2-C5-C6 62° | 0.025 |
| 3 | F1-C2-C5-C6 -59° | 0.164 |